# Geometry and vibrations (computed, gas phase, Å, at the energy minimum)

## O[C@@H](CCc1cccnc1)c1ccccc1, C14H15NO

Frequencies (harmonic, cm-1): 24, 30, 41, 57, 96, 146, 198, 220, 271, 314, 347, 361, 368, 410, 411, 502, 505, 545, 597, 627, 636, 637, 713, 729, 768, 775, 803, 825, 864, 888, 932, 947, 958, 970, 990, 993, 1005, 1008, 1018, 1044, 1048, 1061, 1070, 1089, 1102, 1136, 1172, 1180, 1195, 1213, 1222, 1236, 1250, 1276, 1306, 1318, 1344, 1354, 1368, 1374, 1398, 1429, 1460, 1476, 1490, 1496, 1514, 1532, 1621, 1634, 1641, 1654, 3010, 3039, 3054, 3088, 3111, 3147, 3169, 3173, 3180, 3181, 3189, 3197, 3204, 3208, 3830
Zero-point energy: 163.0 kcal/mol
Entropy at 298.15 K (vibrations below 60 cm^-1 counted as 60): 495.1 J/(mol K)
Rotational constants (GHz): 1.195, 0.256, 0.240

31
O[C@@H](CCc1cccnc1)c1ccccc1
H -2.6467 -1.6969 0.7192
C 1.0544 -4.3015 -0.5563
O 0.1525 0.6076 1.9730
H 0.9700 1.0738 2.1626
H 1.3861 1.0508 -1.7182
C 1.3815 -3.6780 0.6413
H -1.5045 -0.1048 -0.7964
H -1.8018 -2.9475 -1.2801
C -1.6254 -1.3859 0.9436
N -0.0667 -4.0452 -1.2353
C 0.0161 0.5259 0.5552
C 1.1170 3.1706 -1.9385
C 0.2210 1.8622 -0.1127
H 0.7586 -0.1738 0.1563
H -0.8918 2.9607 1.3538
H 0.6987 5.2750 -1.8851
H -1.5455 -1.2769 2.0242
H -2.1057 0.6981 0.6514
H 0.7289 -2.2146 2.0851
H 1.6859 3.2240 -2.8559
H 1.7156 -5.0401 -0.9906
C 0.5637 4.3226 -1.3924
C 0.9481 1.9474 -1.2975
H -0.5916 5.1402 0.2219
C -0.6648 -2.4395 0.4700
H 2.3003 -3.9302 1.1511
C 0.5081 -2.7318 1.1602
C -0.1608 4.2460 -0.2064
C -0.3333 3.0222 0.4294
C -0.8935 -3.1351 -0.7174
C -1.3745 -0.0253 0.2848

## C[C@@H](Cc1ccncc1)OC(=O)C[Si](C)(C)C, C13H21NO2Si

Frequencies (harmonic, cm-1): 15, 19, 28, 39, 53, 93, 104, 113, 145, 157, 160, 168, 171, 204, 216, 225, 237, 247, 257, 314, 360, 381, 386, 438, 460, 527, 569, 601, 645, 678, 680, 687, 702, 714, 723, 739, 756, 813, 816, 824, 853, 869, 874, 879, 890, 892, 908, 924, 982, 1000, 1006, 1008, 1080, 1092, 1100, 1118, 1121, 1161, 1174, 1233, 1239, 1248, 1280, 1288, 1291, 1294, 1299, 1326, 1366, 1382, 1404, 1424, 1447, 1452, 1456, 1458, 1460, 1469, 1470, 1476, 1489, 1497, 1508, 1532, 1610, 1650, 1765, 3028, 3028, 3030, 3046, 3052, 3068, 3083, 3110, 3112, 3112, 3113, 3114, 3115, 3119, 3128, 3134, 3134, 3169, 3170, 3187, 3189
Zero-point energy: 199.4 kcal/mol
Entropy at 298.15 K (vibrations below 60 cm^-1 counted as 60): 611.6 J/(mol K)
Rotational constants (GHz): 1.177, 0.159, 0.153

38
C[C@@H](Cc1ccncc1)OC(=O)C[Si](C)(C)C
H 1.4986 -0.1907 2.6053
C 5.0615 -0.7854 -0.1418
H 1.1783 0.2693 -0.3834
C 5.4083 0.3474 1.7965
H 3.7150 0.7152 3.0640
O -0.5014 0.1792 0.8008
C -2.9311 -1.1027 -2.7694
H 5.4869 -1.2029 -1.0454
C -5.1594 -0.2483 -0.8349
H 0.4874 2.5498 0.3094
N 5.9191 -0.1665 0.6762
H -2.6760 -2.0935 0.2090
C -2.4327 -1.0319 0.2384
C -2.7449 1.5836 -1.3122
C 1.7045 -0.4549 1.5668
C 4.0623 0.2763 2.1381
H -5.7337 0.1981 -1.6480
H 3.0621 -1.4312 -0.5884
H -5.3993 0.2950 0.0799
C 1.0752 1.9315 0.9849
Si -3.3317 -0.1835 -1.2012
C 3.7028 -0.9113 0.1122
H -1.6764 1.6287 -1.5284
H -2.9167 2.1184 -0.3774
H 6.1108 0.8421 2.4551
C -0.9596 -0.8785 0.0973
H 0.7515 2.1277 2.0067
H -3.3085 -2.1253 -2.7331
H -1.8522 -1.1543 -2.9189
H -5.5000 -1.2773 -0.7137
H -3.3749 -0.6111 -3.6363
C 3.1752 -0.3667 1.2818
H -3.2686 2.1154 -2.1080
O -0.2510 -1.5654 -0.6010
H 1.3651 -1.4763 1.3974
C 0.9031 0.4689 0.6518
H 2.1233 2.2117 0.8916
H -2.7729 -0.6007 1.1787

## CSC[P@@](C)[C@@]12SCC[C@@H]1CCO[C@H]2NC(C)=O, C12H22NO2PS2

Frequencies (harmonic, cm-1): 30, 44, 49, 54, 64, 78, 95, 115, 136, 146, 168, 172, 196, 212, 217, 231, 243, 270, 283, 284, 303, 328, 353, 394, 437, 446, 492, 534, 536, 578, 592, 622, 635, 672, 694, 712, 715, 731, 753, 790, 826, 845, 885, 898, 902, 923, 944, 966, 984, 987, 992, 997, 1023, 1032, 1043, 1060, 1067, 1090, 1118, 1129, 1135, 1183, 1186, 1213, 1223, 1264, 1280, 1295, 1297, 1313, 1322, 1350, 1352, 1361, 1380, 1385, 1391, 1409, 1414, 1425, 1476, 1477, 1479, 1481, 1488, 1493, 1495, 1497, 1506, 1514, 1571, 1761, 3007, 3029, 3036, 3041, 3047, 3052, 3055, 3059, 3062, 3064, 3082, 3100, 3105, 3116, 3127, 3128, 3134, 3135, 3144, 3147, 3156, 3517
Zero-point energy: 210.0 kcal/mol
Entropy at 298.15 K (vibrations below 60 cm^-1 counted as 60): 624.9 J/(mol K)
Rotational constants (GHz): 0.378, 0.309, 0.244

40
CSC[P@@](C)[C@@]12SCC[C@@H]1CCO[C@H]2NC(C)=O
H 1.3143 -0.6450 1.7102
C 1.8700 -1.1389 -1.0263
H 2.2705 2.9890 -0.1302
S -0.3559 -0.0326 3.3004
C 2.3095 2.3047 0.7166
C 0.2459 0.7917 -0.5997
C 0.6876 -2.0704 -0.8310
H 3.0548 1.5314 0.5303
H 2.6084 2.8739 1.5964
H 1.0001 -3.0161 -0.3922
H 0.1924 -2.2855 -1.7843
H -4.7763 1.0029 0.6062
H -0.2510 1.8212 -3.9541
H 2.5456 -1.5517 -1.7791
C -0.8232 -0.3161 -0.4795
O -0.2526 -1.5034 0.0685
H 0.1940 -0.3848 -3.1253
N -1.9397 0.0526 0.3163
H -0.2688 -2.2996 2.5269
C -0.2060 -1.8173 3.5001
H 1.9162 0.6098 2.8162
C 0.4400 1.7522 -3.1177
S -0.4523 2.1774 -1.5849
H -1.2184 -0.5367 -1.4742
P 0.6254 1.6493 1.0367
H 2.2633 0.9452 -1.3446
C 1.4219 0.2588 -1.4507
O -3.4786 -0.7278 -1.1656
H 1.2499 2.4642 -3.2690
C 0.9758 0.3440 -2.9115
H 0.7266 -2.0734 3.9980
H -1.7720 0.2513 1.2938
H -5.0163 -0.7076 0.9511
H -1.0391 -2.1385 4.1213
C -4.2798 0.0905 0.9327
H 1.8122 0.1376 -3.5818
H 2.4306 -1.0783 -0.0917
C -3.2146 -0.2561 -0.0763
C 1.0653 0.2820 2.2179
H -3.8756 0.2500 1.9304

## CSC[P@@](C)[C@@]12SCC[C@H]1CCO[C@H]2NC(C)=O, C12H22NO2PS2

Frequencies (harmonic, cm-1): 27, 40, 50, 52, 70, 80, 92, 108, 133, 140, 159, 172, 189, 192, 215, 226, 243, 252, 283, 298, 324, 328, 340, 398, 431, 443, 500, 514, 528, 546, 586, 594, 634, 684, 699, 708, 714, 739, 766, 793, 824, 836, 889, 900, 916, 918, 954, 973, 977, 979, 989, 990, 1006, 1010, 1060, 1073, 1095, 1101, 1139, 1144, 1148, 1178, 1194, 1222, 1225, 1245, 1267, 1281, 1290, 1315, 1319, 1334, 1350, 1354, 1374, 1390, 1404, 1411, 1418, 1437, 1471, 1473, 1474, 1478, 1491, 1493, 1496, 1496, 1507, 1514, 1541, 1765, 2970, 3002, 3041, 3042, 3043, 3048, 3052, 3054, 3062, 3075, 3106, 3110, 3124, 3124, 3127, 3129, 3131, 3133, 3148, 3150, 3166, 3597
Zero-point energy: 209.9 kcal/mol
Entropy at 298.15 K (vibrations below 60 cm^-1 counted as 60): 628.5 J/(mol K)
Rotational constants (GHz): 0.346, 0.290, 0.219

40
CSC[P@@](C)[C@@]12SCC[C@H]1CCO[C@H]2NC(C)=O
C -0.6004 -1.2825 -0.3744
C -2.2272 2.1008 -0.5633
H 0.5981 -3.7068 2.5413
H 1.0595 2.7079 2.3100
H 0.1224 1.5515 -2.1684
P 0.6322 0.7900 0.9841
H 1.4352 2.4104 -0.7163
C -0.2598 -3.4967 0.5614
H -0.1639 3.1435 1.1118
C -0.7108 0.8659 -2.3087
H -2.9375 2.5149 -1.2791
O 0.3592 -1.1569 -1.4252
C -0.2048 -0.5498 -2.5821
H -1.4604 2.8543 -0.3914
H -2.4385 0.1487 -1.3304
C 0.4669 -4.2793 1.6254
H -0.6086 2.1761 2.5419
S 3.3778 1.8618 0.5046
H 1.4497 -4.5534 1.2432
H 4.1598 -0.2590 -0.3210
S -2.2357 0.1501 1.3692
C 1.7940 1.4755 -0.2840
H -1.2787 1.2122 -3.1750
H -1.5075 -1.7509 -0.7681
C 0.1615 2.3630 1.7977
H 0.5811 -0.5557 -3.3341
H -2.8121 2.5039 1.5111
H -3.9998 1.5690 0.5971
H -1.0324 -1.1727 -2.9408
H 3.3453 -0.4244 1.2564
H 4.9807 0.2582 1.1657
C 4.0202 0.1871 0.6616
H 0.5455 -1.7446 1.3095
C -0.9175 0.1360 0.1128
C -1.6045 0.8200 -1.0824
C -2.9364 1.7341 0.7529
N -0.0847 -2.1403 0.6310
O -0.9400 -4.0251 -0.2953
H 1.9601 0.7519 -1.0794
H -0.0877 -5.1890 1.8307

## FC(F)[C@@H](Cl)CCc1cccs1, C8H9ClF2S

Frequencies (harmonic, cm-1): 26, 33, 56, 84, 140, 173, 201, 240, 311, 343, 382, 438, 512, 548, 566, 615, 657, 703, 709, 740, 759, 839, 864, 871, 916, 939, 986, 1039, 1063, 1097, 1101, 1123, 1143, 1191, 1220, 1234, 1282, 1294, 1339, 1360, 1390, 1398, 1409, 1428, 1481, 1486, 1492, 1580, 3052, 3057, 3098, 3105, 3116, 3118, 3207, 3224, 3256
Zero-point energy: 98.7 kcal/mol
Entropy at 298.15 K (vibrations below 60 cm^-1 counted as 60): 458.9 J/(mol K)
Rotational constants (GHz): 1.187, 0.412, 0.362

21
FC(F)[C@@H](Cl)CCc1cccs1
H 0.2202 -2.0950 0.5977
H 0.9764 -1.3191 1.9769
F 3.1328 0.0002 -2.2033
H 0.0553 0.4679 -1.1887
C 1.5238 -0.4545 0.0949
H -2.1791 -1.3656 -0.0167
H 1.5753 0.7718 -3.1644
F 2.1517 1.8511 -1.5900
H -3.9408 0.4942 0.6176
H 2.3983 -1.0938 -0.0180
C -2.3934 1.4377 1.7842
C 0.5016 -1.1281 1.0141
H -2.8813 2.3025 2.1998
S -0.7504 1.1165 2.1480
C 1.9365 0.6303 -2.1478
C -0.7439 -0.3192 1.1966
C -2.9191 0.4829 0.9637
Cl 0.4921 -1.6143 -2.1547
C -1.9702 -0.5228 0.6259
C 0.9610 -0.1303 -1.2742
H 1.8531 0.4875 0.5385

## C#COB(O)c1nnns1, C3H2BN3O2S

Frequencies (harmonic, cm-1): 52, 106, 109, 166, 172, 306, 366, 423, 512, 523, 541, 571, 619, 643, 648, 669, 700, 747, 924, 963, 1041, 1127, 1160, 1249, 1328, 1436, 1465, 2244, 3474, 3801
Zero-point energy: 40.1 kcal/mol
Entropy at 298.15 K (vibrations below 60 cm^-1 counted as 60): 398.1 J/(mol K)
Rotational constants (GHz): 1.859, 1.055, 0.673

12
C#COB(O)c1nnns1
C -2.1191 0.0204 -2.0587
O -1.8820 -0.0105 0.4337
H 0.2165 -0.0435 2.7604
N 1.8127 0.0163 1.0527
N 2.7525 0.0172 -0.9596
C -1.9854 0.0062 -0.8652
O -0.6777 -0.0400 2.4013
N 2.9396 0.0277 0.3074
H -2.2468 0.0333 -3.1114
B -0.6569 -0.0186 1.0658
S 1.1261 -0.0061 -1.3346
C 0.7204 -0.0024 0.3083